Geometry and vibrations (calculated, isolated molecules, Å, at the energy minimum)

OCCC/N=C/[SiH3], C4H11NOSi

18
OCCC/N=C/[SiH3]
C -1.606 0.270 -0.973
Si 2.936 -0.849 0.858
H 3.380 -2.016 0.071
H -2.629 0.734 0.859
H 2.252 -1.280 2.086
N 0.539 0.324 0.216
H -0.844 -0.810 1.168
H 0.141 1.429 -1.543
H -0.672 1.971 -0.062
H 2.066 0.619 -1.125
H -1.316 -0.619 -1.535
H 4.119 -0.027 1.177
O -1.744 -1.134 1.030
H -3.349 -0.590 -0.054
H -2.246 0.876 -1.618
C -0.367 1.091 -0.632
C -2.401 -0.152 0.254
C 1.742 0.165 -0.176

Harmonic vibrations (cm^-1): 61, 73, 87, 140, 190, 221, 313, 387, 410, 508, 602, 616, 638, 798, 833, 903, 915, 936, 944, 960, 966, 992, 1082, 1119, 1142, 1221, 1249, 1293, 1350, 1379, 1387, 1403, 1468, 1481, 1494, 1521, 1658, 2255, 2257, 2290, 2958, 2984, 2987, 3038, 3061, 3091, 3093, 3711
Zero-point energy: 385.6 kJ/mol
Entropy at 298.15 K (vibrations below 60 cm^-1 counted as 60): 398.2 J/(mol K)
Rotational constants (GHz): 4.116, 0.978, 0.830

C=C[C@@H](S/C=C/[S@@](C)=O)C(F)F, C7H10F2OS2

22
C=C[C@@H](S/C=C/[S@@](C)=O)C(F)F
H 0.007 -2.298 -4.624
F -1.412 2.285 3.082
H 2.476 0.173 1.390
C 0.640 0.378 2.408
H -0.956 3.299 1.434
H 0.749 1.668 0.708
C 0.023 1.347 1.456
C -0.511 -0.459 -0.483
H -2.141 -1.556 -1.350
C -1.080 -1.355 -1.289
C 1.861 -0.123 2.230
H -1.624 -1.968 -3.979
O 1.371 -1.852 -2.072
H 0.572 -0.381 -0.485
S -0.003 -2.372 -2.267
H 0.026 0.069 3.244
C -0.560 -1.764 -3.866
S -1.394 0.613 0.565
F 0.529 3.232 2.756
H 2.275 -0.843 2.920
C -0.494 2.602 2.132
H -0.356 -0.697 -3.910

Harmonic vibrations (cm^-1): 6, 31, 52, 72, 92, 101, 151, 195, 214, 222, 245, 268, 286, 318, 372, 385, 407, 485, 542, 618, 691, 738, 760, 763, 827, 861, 897, 944, 951, 954, 974, 1008, 1014, 1111, 1114, 1160, 1174, 1183, 1226, 1296, 1311, 1329, 1330, 1400, 1412, 1453, 1468, 1471, 1616, 1688, 3042, 3075, 3105, 3148, 3150, 3152, 3159, 3182, 3186, 3245
Zero-point energy: 422.5 kJ/mol
Entropy at 298.15 K (vibrations below 60 cm^-1 counted as 60): 506.9 J/(mol K)
Rotational constants (GHz): 1.577, 0.287, 0.263

C=C[C@@H](S/C=C\[S@@](C)=O)C(F)F, C7H10F2OS2

22
C=C[C@@H](S/C=C\[S@@](C)=O)C(F)F
H 1.032 3.002 -3.733
F 1.017 -1.214 2.109
O 2.741 3.055 -1.395
C 0.798 -2.277 1.293
F 0.476 -3.330 2.088
H -0.288 2.072 -2.966
C -1.963 -1.469 2.170
H -2.982 -1.262 2.463
S 0.195 -0.754 -0.909
C -0.327 -2.005 0.313
H -1.216 -1.496 2.948
H 0.171 3.687 -2.327
S 1.749 2.007 -1.721
C 0.687 1.856 -0.312
H -0.501 0.649 0.939
H -2.465 -1.658 0.150
H 0.587 2.761 0.275
H -0.404 -2.902 -0.306
C 0.527 2.774 -2.798
C 0.110 0.706 0.047
H 1.731 -2.505 0.782
C -1.675 -1.698 0.890

Harmonic vibrations (cm^-1): 19, 21, 59, 78, 99, 109, 151, 203, 215, 228, 232, 290, 296, 341, 388, 404, 460, 540, 562, 590, 674, 686, 720, 786, 807, 854, 878, 942, 952, 960, 974, 1021, 1045, 1077, 1108, 1114, 1156, 1193, 1227, 1316, 1331, 1332, 1360, 1398, 1416, 1452, 1470, 1471, 1606, 1688, 3041, 3057, 3111, 3149, 3155, 3162, 3168, 3173, 3185, 3263
Zero-point energy: 423.3 kJ/mol
Entropy at 298.15 K (vibrations below 60 cm^-1 counted as 60): 501.0 J/(mol K)
Rotational constants (GHz): 1.566, 0.326, 0.309

C[Si](C)(C)C[C@@](N)(O)CN, C6H18N2OSi

28
C[Si](C)(C)C[C@@](N)(O)CN
H 0.911 0.821 1.270
Si -0.669 -1.005 1.069
O -0.700 1.324 -0.903
H 0.805 -2.740 2.069
C -2.051 0.044 1.750
H 1.646 3.611 -2.175
H -0.569 -2.753 -0.714
H 0.266 -0.929 -1.870
C 0.015 -2.084 2.437
C 1.606 1.947 -0.969
H -2.843 -0.582 2.165
H -1.793 -1.523 -1.086
H -0.765 -2.712 2.869
C 0.767 0.071 0.484
N 1.391 2.637 -2.245
H 0.435 -1.478 3.242
H -1.693 0.699 2.546
H -2.115 -2.761 0.125
H 2.622 1.567 -0.846
H 1.392 2.644 -0.160
N 0.892 -0.138 -1.937
C 0.622 0.786 -0.849
H -0.680 1.968 -1.622
H 0.674 0.320 -2.814
H -2.475 0.671 0.966
C -1.341 -2.110 -0.285
H 1.679 -0.529 0.453
H 1.973 2.236 -2.968

Harmonic vibrations (cm^-1): 42, 70, 112, 135, 150, 164, 176, 182, 202, 212, 222, 227, 235, 274, 339, 359, 380, 434, 477, 558, 615, 633, 678, 686, 701, 711, 713, 775, 807, 815, 860, 865, 870, 884, 917, 927, 1000, 1039, 1084, 1147, 1191, 1229, 1248, 1281, 1286, 1292, 1314, 1342, 1392, 1436, 1458, 1463, 1466, 1471, 1474, 1479, 1484, 1493, 1652, 1678, 3020, 3021, 3024, 3028, 3040, 3082, 3100, 3104, 3106, 3108, 3108, 3113, 3131, 3499, 3525, 3583, 3608, 3739
Zero-point energy: 644.4 kJ/mol
Entropy at 298.15 K (vibrations below 60 cm^-1 counted as 60): 492.4 J/(mol K)
Rotational constants (GHz): 2.001, 0.605, 0.595